**Bond lengths and angles of FC(F)(F)O[C@@H]1CC[C@H]([C@H]2CO2)CC1, computed (gas phase, atoms numbered as in the SMILES, hydrogens last)**

bond: length (Å)
F1-C2: 1.343
C2-F3: 1.339
C2-F4: 1.324
C2-O5: 1.333
O5-C6: 1.456
C6-C7: 1.521
C7-C8: 1.525
C8-C9: 1.528
C9-C10: 1.500
C10-C11: 1.460
C11-O12: 1.432
C9-C13: 1.527
C13-C14: 1.525
C14-C6: 1.517
O12-C10: 1.429

angle: value (degrees)
F1-C2-F3: 106.4
F1-C2-F4: 107.2
F1-C2-O5: 113.0
F3-C2-F4: 108.2
F3-C2-O5: 113.2
F4-C2-O5: 108.5
C2-O5-C6: 118.4
O5-C6-C7: 112.3
O5-C6-C14: 104.6
C7-C6-C14: 111.3
C6-C7-C8: 112.0
C7-C8-C9: 111.1
C8-C9-C10: 110.7
C8-C9-C13: 110.5